Vibrations (computed, isolated molecules, harmonic)

**O=C(O)N(c1ccccn1)[C@H]1CC[C@H](Cl)[C@@H](NO)C1, C12H16ClN3O3**

Vibrational wavenumbers, cm⁻¹: 33, 41, 56, 85, 97, 119, 155, 159, 185, 202, 217, 249, 277, 287, 320, 349, 376, 411, 420, 423, 451, 458, 476, 496, 529, 548, 633, 671, 701, 752, 766, 781, 790, 816, 832, 882, 890, 908, 924, 934, 980, 984, 990, 1005, 1011, 1021, 1032, 1075, 1079, 1095, 1123, 1127, 1146, 1175, 1176, 1185, 1209, 1238, 1250, 1256, 1281, 1295, 1305, 1315, 1344, 1356, 1364, 1371, 1378, 1388, 1394, 1411, 1442, 1477, 1498, 1503, 1505, 1513, 1518, 1542, 1623, 1650, 1815, 2975, 3039, 3057, 3061, 3064, 3091, 3108, 3116, 3140, 3184, 3193, 3198, 3226, 3232, 3488, 3838
Zero-point energy: 178.9 kcal/mol
Entropy at 298.15 K (vibrations below 60 cm^-1 counted as 60): 552.8 J/(mol K)
Rotational constants (GHz): 0.582, 0.189, 0.170

**O=C(O)N(c1ccccn1)[C@H]1CC[C@@H](Cl)[C@H](NO)C1, C12H16ClN3O3**

Vibrational wavenumbers, cm⁻¹: 37, 41, 54, 75, 88, 106, 108, 131, 157, 212, 228, 256, 275, 284, 334, 349, 362, 390, 416, 425, 432, 466, 478, 531, 554, 566, 625, 634, 650, 704, 747, 753, 778, 798, 810, 837, 846, 896, 899, 926, 944, 979, 982, 1009, 1011, 1022, 1034, 1060, 1071, 1074, 1105, 1120, 1122, 1166, 1172, 1175, 1195, 1210, 1243, 1266, 1284, 1290, 1312, 1320, 1333, 1346, 1354, 1374, 1381, 1386, 1403, 1409, 1431, 1458, 1471, 1481, 1484, 1501, 1511, 1516, 1622, 1639, 1788, 3032, 3044, 3046, 3056, 3101, 3107, 3119, 3124, 3133, 3178, 3196, 3215, 3238, 3476, 3805, 3835
Zero-point energy: 178.7 kcal/mol
Entropy at 298.15 K (vibrations below 60 cm^-1 counted as 60): 560.7 J/(mol K)
Rotational constants (GHz): 0.523, 0.249, 0.185

**C=CC[C@H]1CC[C@H]1[S@](C)=O, C8H14OS**

Vibrational wavenumbers, cm⁻¹: 55, 88, 99, 131, 151, 195, 197, 231, 280, 323, 360, 390, 429, 500, 592, 680, 697, 718, 780, 886, 894, 932, 944, 949, 952, 968, 985, 992, 1043, 1064, 1087, 1105, 1128, 1167, 1202, 1223, 1234, 1267, 1271, 1289, 1301, 1316, 1328, 1336, 1387, 1455, 1457, 1473, 1483, 1489, 1503, 1691, 3024, 3046, 3047, 3064, 3067, 3072, 3078, 3118, 3134, 3137, 3152, 3161, 3173, 3231
Zero-point energy: 129.0 kcal/mol
Entropy at 298.15 K (vibrations below 60 cm^-1 counted as 60): 438.3 J/(mol K)
Rotational constants (GHz): 1.638, 0.870, 0.632

**C=CC[C@H]1CC[C@H]1[S@@](C)=O, C8H14OS**

Vibrational wavenumbers, cm⁻¹: 58, 74, 89, 134, 157, 197, 205, 238, 263, 333, 370, 426, 462, 471, 595, 647, 691, 702, 780, 891, 900, 939, 941, 947, 954, 968, 987, 1006, 1022, 1038, 1085, 1097, 1112, 1165, 1210, 1222, 1236, 1268, 1273, 1288, 1300, 1317, 1330, 1335, 1390, 1455, 1460, 1469, 1473, 1494, 1498, 1694, 3022, 3037, 3044, 3068, 3074, 3078, 3080, 3126, 3133, 3142, 3146, 3150, 3157, 3236
Zero-point energy: 128.9 kcal/mol
Entropy at 298.15 K (vibrations below 60 cm^-1 counted as 60): 438.4 J/(mol K)
Rotational constants (GHz): 1.497, 0.975, 0.725